Bond strengths of CC#CC1CCC=CC1c1ccc(OC)cc1 (computed, isolated molecules, 298.15 K, ±3 kJ/mol)

bond: radicals formed, bond dissociation enthalpy (kJ/mol)
C-C: [CH3] + [C]#CC1CCC=CC1c1ccc(OC)cc1, 523
C-C: [C]#CC + COc1ccc(C2[CH]CCC=C2)cc1, 519
C-H: CC#CC1CCC=CC1c1[c]cc(OC)cc1 + [H], 471
C-H: CC#CC1CCC=CC1c1c[c]c(OC)cc1 + [H], 470
C-H: CC#CC1CCC=[C]C1c1ccc(OC)cc1 + [H], 460
C-H: CC#CC1CC[C]=CC1c1ccc(OC)cc1 + [H], 458
C-O: CC#CC1CCC=CC1c1cc[c]cc1 + C[O], 425
C-H: CC#CC1[CH]CC=CC1c1ccc(OC)cc1 + [H], 417
C-H: [CH2]Oc1ccc(C2C=CCCC2C#CC)cc1 + [H], 407
C-H: [CH2]C#CC1CCC=CC1c1ccc(OC)cc1 + [H], 379
C-C: CC#CC1[CH]C=CCC1 + COc1cc[c]cc1, 372
C-H: CC#C[C]1CCC=CC1c1ccc(OC)cc1 + [H], 365
C-H: CC#CC1C[CH]C=CC1c1ccc(OC)cc1 + [H], 351
C-H: CC#CC1CCC=C[C]1c1ccc(OC)cc1 + [H], 326
C-O: CC#CC1CCC=CC1c1ccc([O])cc1 + [CH3], 265